# Conformers, calculated (isolated molecules, atoms numbered as in the SMILES, hydrogens last, ±0.4 kJ/mol)

## c1cnc(C[C@H]2CCC[C@@H]3S[C@H]23)nn1

conformer: shape | ΔE (kJ/mol)
- 1: N3-C4-C5-C6 -73°; C4-C5-C6-C7 171° | 0.00
- 2: N3-C4-C5-C6 68°; C4-C5-C6-C7 59° | 2.38
- 3: N3-C4-C5-C6 -83°; C4-C5-C6-C7 -61° | 4.69
- 4: N3-C4-C5-C6 96°; C4-C5-C6-C7 -61° | 4.74
- 5: N3-C4-C5-C6 69°; C4-C5-C6-C7 59° | 5.74

## c1cnc(C[C@H]2CCC[C@@H]3S[C@@H]23)nn1

- 1: N3-C4-C5-C6 127°; C4-C5-C6-C7 -164°; C5 on C6 axial; S11 on C10 equatorial; S11 on C12 equatorial | 0.00
- 2: N3-C4-C5-C6 75°; C4-C5-C6-C7 75°; C5 on C6 axial; S11 on C10 equatorial; S11 on C12 equatorial | 0.05
- 3: N3-C4-C5-C6 74°; C4-C5-C6-C7 60° | 6.60
- 4: N3-C4-C5-C6 -105°; C4-C5-C6-C7 -11°; C5 on C6 axial; S11 on C10 equatorial; S11 on C12 equatorial | 9.32
- 5: N3-C4-C5-C6 -115°; C4-C5-C6-C7 -81° | 16.33

## c1cnc(C[C@H]2O[C@H]3CCNC[C@H]23)cn1

- 1: N3-C4-C5-C6 -100°; C4-C5-C6-O7 -62°; O7 on C8 equatorial; C6 on C13 equatorial | 0.00
- 2: N3-C4-C5-C6 -79°; C4-C5-C6-O7 -172°; O7 on C8 equatorial; C6 on C13 equatorial | 0.46
- 3: N3-C4-C5-C6 77°; C4-C5-C6-O7 66°; O7 on C8 equatorial; C6 on C13 equatorial | 0.86
- 4: N3-C4-C5-C6 98°; C4-C5-C6-O7 66°; O7 on C8 equatorial; C6 on C13 equatorial | 1.13
- 5: N3-C4-C5-C6 74°; C4-C5-C6-O7 -179°; O7 on C8 equatorial; C6 on C13 equatorial | 1.37

## c1cnc(C[C@H]2O[C@H]3CCNC[C@@H]23)cn1

- 1: N3-C4-C5-C6 -117°; C4-C5-C6-O7 -50° | 0.00
- 2: N3-C4-C5-C6 81°; C4-C5-C6-O7 63° | 0.68
- 3: N3-C4-C5-C6 52°; C4-C5-C6-O7 171° | 1.06
- 4: N3-C4-C5-C6 108°; C4-C5-C6-O7 -176° | 1.71
- 5: N3-C4-C5-C6 82°; C4-C5-C6-O7 67° | 3.12

## c1cnc(C[C@H]2O[C@@H]3CCNC[C@H]32)cn1

- 1: N3-C4-C5-C6 89°; C4-C5-C6-O7 -180°; O7 on C8 equatorial; C6 on C13 equatorial | 0.00
- 2: N3-C4-C5-C6 99°; C4-C5-C6-O7 71°; O7 on C8 equatorial; C6 on C13 equatorial | 1.27
- 3: N3-C4-C5-C6 -97°; C4-C5-C6-O7 -54°; O7 on C8 equatorial; C6 on C13 equatorial | 1.73
- 4: N3-C4-C5-C6 -110°; C4-C5-C6-O7 59°; O7 on C8 equatorial; C6 on C13 equatorial | 6.54
- 5: N3-C4-C5-C6 92°; C4-C5-C6-O7 68° | 15.56

## c1cnc(C[C@H]2O[C@@H]3CCNC[C@@H]32)cn1

- 1: N3-C4-C5-C6 -93°; C4-C5-C6-O7 -58° | 0.00
- 2: N3-C4-C5-C6 92°; C4-C5-C6-O7 68° | 1.58
- 3: N3-C4-C5-C6 89°; C4-C5-C6-O7 -177° | 1.83
- 4: N3-C4-C5-C6 -94°; C4-C5-C6-O7 -57° | 3.64
- 5: N3-C4-C5-C6 -101°; C4-C5-C6-O7 -61° | 4.79